# Reaction enthalpies from bond strengths (computed, isolated molecules, 298.15 K, bond dissociation enthalpies in kcal/mol, ±0.5 kcal/mol)

Nc1cocc1C1CC1 + BrBr -> Brc1cocc1C1CC1 + NBr
Broken: C-N in Nc1cocc1C1CC1 107.1, Br-Br in BrBr 46.0
Formed: C-Br in Brc1cocc1C1CC1 86.7, N-Br in NBr 52.1
ΔH = 153.1 - 138.8 = 14.3 kcal/mol